Computed bonds broken and formed (gas phase, 298.15 K, bond dissociation enthalpies in kJ/mol, machine-learned potential, ±3 kJ/mol):

CC(=O)OCC(CCO)S(C)(=O)=O + water (O) -> CS(=O)(=O)C(O)CCO + methyl acetate (COC(C)=O): ΔH 38.8 kJ/mol
  broken: C-C in CC(=O)OCC(CCO)S(C)(=O)=O 366.4, O-H in water (O) 496.4
  formed: C-O in CS(=O)(=O)C(O)CCO 408.3, C-H in methyl acetate (COC(C)=O) 415.7

CC(=O)OCCC(CC(=O)O)C(N)=O + water (O) -> CC(=O)OCCC(CC(=O)O)C(=O)O + ammonia (N): ΔH 14.9 kJ/mol
  broken: C-N in CC(=O)OCCC(CC(=O)O)C(N)=O 423.5, O-H in water (O) 496.4
  formed: C-O in CC(=O)OCCC(CC(=O)O)C(=O)O 456.4, N-H in ammonia (N) 448.6

CC(=O)OCCC(CCl)N(C)C + hydrogen bromide (Br) -> CC(=O)OCCBr + CN(C)CCCl: ΔH 26.0 kJ/mol
  broken: C-C in CC(=O)OCCC(CCl)N(C)C 328.2, Br-H in hydrogen bromide (Br) 364.7
  formed: C-Br in CC(=O)OCCBr 297.5, C-H in CN(C)CCCl 369.4

CC(C)(C)CCC(C#N)CC(=O)O + chlorine (ClCl) -> N#CC(CCCl)CC(=O)O + CC(C)(C)Cl: ΔH -104.7 kJ/mol
  broken: C-C in CC(C)(C)CCC(C#N)CC(=O)O 361.9, Cl-Cl in chlorine (ClCl) 242.0
  formed: C-Cl in N#CC(CCCl)CC(=O)O 351.3, C-Cl in CC(C)(C)Cl 357.3

CC(C)(C)CCC(CC(F)(F)F)C1CC1 + chlorine (ClCl) -> CC(C)(C)CCC(Cl)C1CC1 + FC(F)(F)CCl: ΔH -83.0 kJ/mol
  broken: C-C in CC(C)(C)CCC(CC(F)(F)F)C1CC1 373.3, Cl-Cl in chlorine (ClCl) 242.0
  formed: C-Cl in CC(C)(C)CCC(Cl)C1CC1 352.8, C-Cl in FC(F)(F)CCl 345.5